Isomers of C5H13NOSi, computed (isolated molecules, 298.15 K, from a machine-learned potential, ±1.5 kJ/mol):

isomer              ΔH relative to the lowest isomer listed (kJ/mol)
C[Si](C)(C)O/C=C\N  0.0
CC(C)C[SiH2]C(N)=O  106.4
CCCC(=N)OC[SiH3]    213.3